**Reaction energies (computed, isolated molecules, 298.15 K, ±3 kJ/mol)**

reaction: ΔH (kJ/mol); ΔG (kJ/mol)
- CCc1ccc(N=[N+]=[N-])o1 + ClCl -> CC(Cl)c1ccc(N=[N+]=[N-])o1 + Cl: -121; -117
- CCc1ccc(N=[N+]=[N-])o1 + ClCl -> CCc1cc(Cl)c(N=[N+]=[N-])o1 + Cl: -106; -104
- CCc1ccc(N=[N+]=[N-])o1 + [H][H] -> CCc1ccc(N)o1 + N#N: -331; -340
- CCc1ccc(N=[N+]=[N-])o1 + O[N+](=O)[O-] -> CCc1oc(N=[N+]=[N-])cc1[N+](=O)[O-] + O: -116; -110
- CC(=O)C=NOC(=O)C[Si](C)(C)C + NO -> CC(C=NOC(=O)C[Si](C)(C)C)=NO + O: -58; -50
- CC(=O)C=NOC(=O)C[Si](C)(C)C + C#N -> CC(O)(C#N)C=NOC(=O)C[Si](C)(C)C: -37; 13
- CC(=O)C=NOC(=O)C[Si](C)(C)C + O -> CC(O)(O)C=NOC(=O)C[Si](C)(C)C: -19; 32
- CC(=O)C=NOC(=O)C[Si](C)(C)C + ClCl -> CC(=O)C=NOC(=O)C[Si](C)(C)CCl + Cl: -105; -103
- O=C(O)CC=[O+][O-] + CN -> CNC(=O)CC=[O+][O-] + O: -38; -37
- O=C(O)CC=[O+][O-] + CO -> COC(=O)CC=[O+][O-] + O: -8; -6
- O=C(O)CC=[O+][O-] -> CC=[O+][O-] + O=C=O: -30; -78
- O=C(O)CC=[O+][O-] + ClCl -> O=C(O)C(Cl)C=[O+][O-] + Cl: -61; -65